**Electron affinities of radicals (computed, gas phase, 298.15 K, ±0.02 eV)**

| radical | anion | electron affinity (eV) |
| --- | --- | --- |
| CC#CC(=O)[CH]C(=O)NC(C)=O | CC#CC(=O)[CH-]C(=O)NC(C)=O | 3.425 |
| CC#CC(=O)CC(=O)[N]C(C)=O | CC#CC(=O)CC(=O)[N-]C(C)=O | 3.852 |
| [CH2]C(=O)NC(=O)CC(=O)C#CC | [CH2-]C(=O)NC(=O)CC(=O)C#CC | 2.551 |
| CC#CC(=O)[CH]C(=O)O | CC#CC(=O)[CH-]C(=O)O | 3.377 |
| CC#CC(=O)CC([O])=O | CC#CC(=O)CC(=O)[O-] | 3.786 |
| [CH2]C(=O)C(=O)CC(=O)N(C)C | [CH2-]C(=O)C(=O)CC(=O)N(C)C | 2.635 |
| CC(=O)C(=O)[CH]C(=O)N(C)C | CC(=O)C(=O)[CH-]C(=O)N(C)C | 2.845 |
| [CH2]C(=O)C(=O)CC(N)=O | [CH2-]C(=O)C(=O)CC(N)=O | 3.028 |
| CC(=O)C(=O)[CH]C(N)=O | CC(=O)C(=O)[CH-]C(N)=O | 3.216 |
| CC(=O)C(=O)CC([NH])=O | CC(=O)C(=O)CC([NH-])=O | 3.485 |